Vibrations, computed (gas phase, harmonic):

C[C@H](CO)Cc1ccc(F)cc1, C10H13FO

Frequencies (harmonic, cm-1): 37, 52, 76, 126, 195, 220, 239, 245, 300, 327, 357, 417, 422, 427, 500, 556, 585, 646, 721, 776, 812, 831, 853, 862, 900, 954, 963, 975, 978, 1006, 1036, 1085, 1116, 1147, 1171, 1176, 1189, 1235, 1260, 1263, 1280, 1316, 1320, 1339, 1384, 1388, 1412, 1448, 1454, 1493, 1501, 1514, 1526, 1552, 1643, 1658, 3007, 3023, 3037, 3042, 3052, 3098, 3110, 3124, 3171, 3185, 3213, 3214, 3865
Zero-point energy: 552.7 kJ/mol
Entropy at 298.15 K (vibrations below 60 cm^-1 counted as 60): 448.0 J/(mol K)
Rotational constants (GHz): 2.139, 0.469, 0.422

CCc1cc(Br)nc(S)n1, C6H7BrN2S

Frequencies (harmonic, cm-1): 37, 105, 158, 161, 167, 192, 256, 286, 330, 336, 443, 453, 539, 604, 667, 784, 797, 816, 864, 892, 941, 994, 1014, 1090, 1094, 1146, 1214, 1277, 1290, 1328, 1375, 1409, 1433, 1490, 1506, 1517, 1577, 1598, 2722, 3047, 3059, 3105, 3127, 3139, 3231
Zero-point energy: 320.6 kJ/mol
Entropy at 298.15 K (vibrations below 60 cm^-1 counted as 60): 426.2 J/(mol K)
Rotational constants (GHz): 0.988, 0.504, 0.343

C/N=C(/N)C[C@H]1CO1, C5H10N2O

Frequencies (harmonic, cm-1): 34, 102, 109, 171, 258, 289, 370, 402, 466, 480, 563, 654, 736, 776, 847, 863, 932, 992, 1025, 1066, 1103, 1109, 1143, 1166, 1178, 1218, 1258, 1296, 1341, 1387, 1439, 1449, 1484, 1504, 1523, 1535, 1642, 1729, 2998, 3056, 3062, 3116, 3117, 3123, 3137, 3214, 3544, 3657
Zero-point energy: 404.7 kJ/mol
Entropy at 298.15 K (vibrations below 60 cm^-1 counted as 60): 381.6 J/(mol K)
Rotational constants (GHz): 3.168, 1.601, 1.327

C/N=C(\N)C[C@H]1CO1, C5H10N2O

Frequencies (harmonic, cm-1): 59, 100, 155, 184, 280, 290, 347, 376, 455, 474, 555, 603, 712, 790, 864, 881, 944, 960, 1041, 1095, 1099, 1115, 1135, 1162, 1176, 1208, 1258, 1287, 1311, 1382, 1436, 1452, 1468, 1501, 1518, 1533, 1656, 1728, 2978, 3036, 3052, 3117, 3128, 3130, 3145, 3214, 3571, 3693
Zero-point energy: 404.7 kJ/mol
Entropy at 298.15 K (vibrations below 60 cm^-1 counted as 60): 379.5 J/(mol K)
Rotational constants (GHz): 5.844, 1.084, 0.985

C[S@](=O)[C@@H]1CCC=C1C=O, C7H10O2S

Frequencies (harmonic, cm-1): 55, 121, 145, 163, 191, 210, 251, 290, 306, 363, 379, 497, 518, 619, 709, 725, 731, 825, 867, 913, 935, 949, 966, 977, 1019, 1037, 1058, 1102, 1160, 1170, 1237, 1253, 1264, 1326, 1332, 1336, 1386, 1410, 1442, 1472, 1476, 1496, 1657, 1733, 2945, 3052, 3058, 3063, 3090, 3100, 3118, 3160, 3166, 3192
Zero-point energy: 418.8 kJ/mol
Entropy at 298.15 K (vibrations below 60 cm^-1 counted as 60): 413.6 J/(mol K)
Rotational constants (GHz): 1.382, 1.288, 0.813

CCc1ccc2ccc(Br)nc2c1, C11H10BrN

Frequencies (harmonic, cm-1): 43, 87, 94, 147, 192, 220, 264, 273, 319, 342, 419, 440, 477, 498, 599, 611, 627, 678, 723, 784, 789, 796, 807, 856, 912, 924, 960, 978, 990, 996, 1082, 1097, 1106, 1151, 1162, 1201, 1224, 1271, 1288, 1319, 1355, 1373, 1412, 1416, 1461, 1470, 1495, 1506, 1514, 1540, 1603, 1632, 1674, 3039, 3041, 3087, 3119, 3122, 3170, 3184, 3187, 3191, 3228
Zero-point energy: 475.9 kJ/mol
Entropy at 298.15 K (vibrations below 60 cm^-1 counted as 60): 445.5 J/(mol K)
Rotational constants (GHz): 1.597, 0.255, 0.224